Electron affinities of radicals, computed (gas phase, 298.15 K, ±0.5 kcal/mol)

radical                            anion                               electron affinity (kcal/mol)
COC(=O)[C](N)N                     COC(=O)[C-](N)N                     14.7
COC(=O)[C](N)C(C)C                 COC(=O)[C-](N)C(C)C                 21.4
COC(=O)C([NH])C(C)C                COC(=O)C([NH-])C(C)C                29.1
COC(=O)C([NH])N                    COC(=O)C([NH-])N                    35.0
COC(=O)C([NH])C(C)=O               COC(=O)C([NH-])C(C)=O               37.0
COC(=O)[C](N)C(F)(F)F              COC(=O)[C-](N)C(F)(F)F              40.7
COC(=O)[C](N)C(C)=O                COC(=O)[C-](N)C(C)=O                41.3
COC(=O)C([NH])C=O                  COC(=O)C([NH-])C=O                  43.1
COC(=O)C([NH])C(F)(F)F             COC(=O)C([NH-])C(F)(F)F             43.3
COC(=O)[C](N)C=O                   COC(=O)[C-](N)C=O                   43.5
COC(=O)C([NH])C(=O)OC[N+](=O)[O-]  COC(=O)C([NH-])C(=O)OC[N+](=O)[O-]  43.5
COC(=O)[C](N)C(=O)OC[N+](=O)[O-]   COC(=O)[C-](N)C(=O)OC[N+](=O)[O-]   51.6
[CH2]C(=O)C(N)C(=O)OC              [CH2-]C(=O)C(N)C(=O)OC              53.6